Calculated positions (Å), molecules relaxed and distorted. Atoms in the order of the SMILES, hydrogens last

C#CC/C=C/OCOC(C)=O

Relaxed:
C1: at (3.506, 2.507, 1.285)
C2: at (2.316, 2.354, 1.388)
C3: at (0.873, 2.161, 1.504)
C4: at (0.382, 0.810, 1.053)
C5: at (1.194, -0.140, 0.593)
O6: at (0.855, -1.400, 0.189)
C7: at (-0.446, -1.819, 0.443)
O8: at (-1.388, -1.173, -0.403)
C9: at (-1.538, -1.720, -1.640)
C10: at (-2.487, -0.903, -2.460)
O11: at (-0.981, -2.722, -1.993)
H12: at (4.555, 2.649, 1.197)
H13: at (0.369, 2.939, 0.927)
H14: at (0.582, 2.323, 2.545)
H15: at (-0.686, 0.657, 1.105)
H16: at (2.258, 0.016, 0.493)
H17: at (-0.747, -1.563, 1.457)
H18: at (-0.462, -2.887, 0.261)
H19: at (-2.091, 0.105, -2.573)
H20: at (-2.617, -1.366, -3.430)
H21: at (-3.443, -0.826, -1.945)

145.0 kcal/mol higher:
C1: at (3.513, 2.566, 1.388)
C2: at (2.307, 2.324, 1.483)
C3: at (1.009, 2.128, 1.416)
C4: at (0.293, 0.681, 1.064)
C5: at (1.177, -0.068, 0.442)
O6: at (0.939, -1.406, 0.378)
C7: at (-0.578, -1.958, 0.416)
O8: at (-1.424, -1.094, -0.348)
C9: at (-1.552, -1.638, -1.697)
C10: at (-2.394, -0.986, -2.509)
O11: at (-0.918, -2.707, -1.943)
H12: at (4.423, 2.801, 1.192)
H13: at (0.232, 2.969, 0.987)
H14: at (0.608, 2.151, 2.523)
H15: at (-0.556, 0.496, 1.033)
H16: at (2.167, 0.245, 0.551)
H17: at (-0.750, -1.575, 1.444)
H18: at (-0.289, -2.942, 0.240)
H19: at (-2.155, 0.258, -2.507)
H20: at (-2.669, -1.411, -3.410)
H21: at (-3.474, -1.041, -1.938)

C=C(CO/C=C\SC)P(C)C

Relaxed:
C1: at (2.448, 0.413, 2.045)
C2: at (2.001, 0.106, 0.822)
C3: at (1.765, 1.203, -0.180)
O4: at (0.427, 1.231, -0.675)
C5: at (-0.493, 1.641, 0.235)
C6: at (-1.803, 1.496, 0.015)
S7: at (-2.446, 0.781, -1.444)
C8: at (-4.020, 0.196, -0.791)
P9: at (1.742, -1.665, 0.418)
C10: at (1.923, -1.645, -1.411)
C11: at (-0.091, -1.792, 0.518)
H12: at (2.595, 1.444, 2.348)
H13: at (2.686, -0.357, 2.767)
H14: at (2.011, 2.174, 0.262)
H15: at (2.384, 1.063, -1.063)
H16: at (-0.115, 2.118, 1.132)
H17: at (-2.503, 1.888, 0.739)
H18: at (-4.571, -0.226, -1.628)
H19: at (-4.592, 1.022, -0.372)
H20: at (-3.866, -0.572, -0.037)
H21: at (1.253, -0.929, -1.887)
H22: at (1.687, -2.643, -1.780)
H23: at (2.955, -1.426, -1.684)
H24: at (-0.408, -1.596, 1.541)
H25: at (-0.600, -1.108, -0.159)
H26: at (-0.367, -2.818, 0.270)

152.3 kcal/mol higher:
C1: at (2.401, 0.389, 1.987)
C2: at (1.984, 0.127, 0.806)
C3: at (1.601, 1.340, -0.081)
O4: at (0.250, 1.190, -0.616)
C5: at (-0.466, 1.588, 0.196)
C6: at (-1.842, 1.549, -0.043)
S7: at (-2.525, 0.830, -1.461)
C8: at (-4.013, 0.139, -0.799)
P9: at (1.692, -1.869, 0.324)
C10: at (2.056, -1.720, -1.272)
C11: at (-0.279, -1.776, 0.405)
H12: at (2.536, 1.503, 2.515)
H13: at (2.742, -0.360, 2.924)
H14: at (1.926, 2.253, 0.277)
H15: at (2.303, 1.169, -1.269)
H16: at (-0.203, 2.198, 1.171)
H17: at (-2.664, 1.844, 0.859)
H18: at (-4.736, -0.048, -1.631)
H19: at (-4.484, 0.943, -0.246)
H20: at (-4.013, -0.710, -0.104)
H21: at (1.261, -1.013, -1.912)
H22: at (1.838, -2.652, -1.727)
H23: at (3.121, -1.311, -1.678)
H24: at (-0.236, -1.552, 1.412)
H25: at (-0.588, -1.187, -0.326)
H26: at (-0.504, -2.803, 0.067)